## Computed geometry (gas phase, Å, at the energy minimum)

### C=C[C@@H](CC#N)[S@](C)=O, C6H9NOS

Rotational constants (GHz): 1.495, 1.298, 0.932

18
C6H9NOS
C 0.65 1.90 1.69
C 0.64 1.09 0.63
C -0.62 0.59 0.01
C -0.62 0.46 -1.52
C 0.64 -0.07 -2.05
N 1.65 -0.48 -2.45
S -1.18 -0.98 0.79
C 0.27 -2.01 0.53
O -2.24 -1.52 -0.10
H -0.27 2.27 2.13
H 1.58 2.21 2.14
H 1.57 0.73 0.21
H -1.45 1.25 0.27
H -0.79 1.43 -1.97
H -1.44 -0.20 -1.81
H 1.12 -1.58 1.06
H 0.02 -2.97 0.97
H 0.47 -2.12 -0.53

### C=C[C@@H](CC(C)=O)[S@@](C)=O, C7H12O2S

Rotational constants (GHz): 1.469, 0.911, 0.725

22
C7H12O2S
C -0.43 -1.89 2.63
C 0.19 -0.86 2.07
C -0.02 -0.45 0.65
C -0.41 1.01 0.48
C -0.82 1.32 -0.95
C -0.58 2.72 -1.43
O -1.35 0.47 -1.64
S 1.59 -0.67 -0.27
C 0.99 -1.91 -1.43
O 1.83 0.57 -1.05
H -1.14 -2.49 2.08
H -0.26 -2.16 3.67
H 0.90 -0.27 2.65
H -0.77 -1.07 0.17
H 0.40 1.68 0.79
H -1.27 1.22 1.12
H -1.05 2.87 -2.40
H -0.97 3.44 -0.71
H 0.50 2.87 -1.51
H 0.16 -1.48 -1.99
H 1.82 -2.15 -2.08
H 0.68 -2.78 -0.87